Conformers, computed (isolated molecules, atoms numbered as in the SMILES, hydrogens last, ±0.1 kcal/mol)

C#CCNc1cccc(C(C)(C)C)c1

conformer: shape | relative energy (kcal/mol)
- 1: C2-C3-N4-C5 -60°; C3-N4-C5-C6 164°; C8-C9-C10-C11 -119° | 0.00
- 2: C2-C3-N4-C5 -62°; C3-N4-C5-C6 -20°; C8-C9-C10-C11 178° | 0.29
- 3: C2-C3-N4-C5 -170°; C3-N4-C5-C6 -19°; C8-C9-C10-C11 179° | 0.50
- 4: C2-C3-N4-C5 169°; C3-N4-C5-C6 -162°; C8-C9-C10-C11 -120° | 0.53
- 5: C2-C3-N4-C5 -170°; C3-N4-C5-C6 162°; C8-C9-C10-C11 -180° | 0.67

C#CCNc1cccc(C2CC2)c1

- 1: C2-C3-N4-C5 -62°; C3-N4-C5-C6 -21°; C8-C9-C10-C11 -37° | 0.00
- 2: C2-C3-N4-C5 -62°; C3-N4-C5-C6 -21°; C8-C9-C10-C11 143° | 0.09
- 3: C2-C3-N4-C5 170°; C3-N4-C5-C6 19°; C8-C9-C10-C11 -145° | 0.31
- 4: C2-C3-N4-C5 -61°; C3-N4-C5-C6 162°; C8-C9-C10-C11 -55° | 0.74
- 5: C2-C3-N4-C5 83°; C3-N4-C5-C6 -20°; C8-C9-C10-C11 -34° | 0.98

C#CCNc1cccc(C=C)c1

- 1: C2-C3-N4-C5 -60°; C3-N4-C5-C6 165°; C8-C9-C10-C11 -163° | 0.00
- 2: C2-C3-N4-C5 -63°; C3-N4-C5-C6 -18°; C8-C9-C10-C11 -4° | 0.22
- 3: C2-C3-N4-C5 -62°; C3-N4-C5-C6 165°; C8-C9-C10-C11 11° | 0.23
- 4: C2-C3-N4-C5 -62°; C3-N4-C5-C6 165°; C8-C9-C10-C11 -6° | 0.25
- 5: C2-C3-N4-C5 169°; C3-N4-C5-C6 -163°; C8-C9-C10-C11 -5° | 0.58

C#CCNc1cccc(CC)c1

- 1: C2-C3-N4-C5 -61°; C3-N4-C5-C6 164°; C8-C9-C10-C11 -94° | 0.00
- 2: C2-C3-N4-C5 -62°; C3-N4-C5-C6 164°; C8-C9-C10-C11 94° | 0.13
- 3: C2-C3-N4-C5 -62°; C3-N4-C5-C6 -21°; C8-C9-C10-C11 -91° | 0.22
- 4: C2-C3-N4-C5 170°; C3-N4-C5-C6 -163°; C8-C9-C10-C11 -91° | 0.43
- 5: C2-C3-N4-C5 -170°; C3-N4-C5-C6 -19°; C8-C9-C10-C11 -91° | 0.43